# Enthalpies of isomers, calculated (isolated molecules, 298.15 K)

## C8H8OS (±0.2 kcal/mol)

| isomer | ΔH relative to the lowest isomer listed (kcal/mol) |
| --- | --- |
| C=C[C@@H]1O[C@@H]1c1cccs1 | 0.1 |
| C=C[C@@H]1O[C@H]1c1cccs1 | 0.0 |

## C12H13NO2 (±0.7 kcal/mol)

| isomer | ΔH relative to the lowest isomer listed (kcal/mol) |
| --- | --- |
| CC(=O)C[C@@H](C#N)COc1ccccc1 | 17.7 |
| COC(=O)CCCc1ccc(C#N)cc1 | 0.7 |
| C=C/C=N/OC(=O)Cc1ccc(C)cc1 | 46.6 |
| Cc1ccc(CC(=O)OCCC#N)cc1 | 0.0 |
| CC#CCCCc1ccc([N+](=O)[O-])cc1 | 96.9 |

## C16H17N5O2 (±0.3 kcal/mol)

| isomer | ΔH relative to the lowest isomer listed (kcal/mol) |
| --- | --- |
| C#CCN[C@@H](C=O)C(C)(C)c1ccc2ncnnc2c1/C=N\O | 0.0 |
| C#CCN[C@@H](C=O)C(C)(C)c1ccc2ncnnc2c1/C=N/O | 3.0 |